Reaction energies, computed (isolated molecules, 298.15 K, ±0.04 eV):

| reaction | type | ΔH (eV) | ΔG (eV) |
| --- | --- | --- | --- |
| O=C(OC1CCCCC1)C12CCCCC1CC2 + ClCl (chlorine) ⇌ O=C(OC1CCCCC1)C12CCCCC1CC2Cl + Cl (hydrogen chloride) | chlorination of a saturated carbon | -1.326 | -1.282 |